Computed binding of pairs of molecules (gas phase, best geometry found, against the relaxed molecules far apart, machine-learned potential, ±0.1 kcal/mol)

| pair | binding energy (kcal/mol) | closest contact |
| --- | --- | --- |
| SC1=NNCC1 with CC | 2.9 | H···H 2.61 Å |
| COC1CC1 with F | 10.3 | O···H 1.65 Å |
| O=c1cc[nH]c(=O)[nH]1 with C1CCCC1 | 3.9 | H···H 2.57 Å |
| C=CC(=C)C#N with O=c1cccc[nH]1 | 7.2 | N···H 2.11 Å |
| CO[SiH2]C#N with CBr | 4.4 | N···H 2.41 Å |
| NC/C=N/N with c1ccccc1 | 4.3 | H···H 2.64 Å |
| BCP(C)C with Fc1ccccc1 | 4.4 | H···F 2.63 Å |
| C#CC[C@@H](N)F with c1cnc[nH]1 | 7.4 | N···H 2.06 Å |
| CC=C=COC with CC(C)=O | 5.0 | H···O 2.48 Å |
| C[C@@H](Cl)CCl with O=c1cccc[nH]1 | 7.6 | H···O 2.26 Å |
| C#CCN=C=O with ClC(Cl)Cl | 5.3 | C···H 2.56 Å |
| CC#CCBr with c1ccccc1 | 4.4 | H···C 2.89 Å |